Geometry (computed, isolated molecules, Å, at the energy minimum)

23
C8H12F2S
C -0.646 -1.297 -1.163
H 0.553 0.642 2.346
H -2.644 -0.402 1.975
H -2.000 -1.825 2.964
C -0.851 -1.267 1.288
F 1.898 1.868 1.552
C 1.034 0.462 -2.333
H -1.462 0.310 -0.002
H 1.237 1.113 -3.182
H 0.147 2.006 -1.138
C -0.637 -0.402 0.079
H 1.880 1.806 -0.896
H 0.166 -2.026 -1.102
C 0.944 1.267 -1.047
C -1.886 -1.161 2.120
H 1.840 -0.273 -2.276
S -0.510 -0.389 -2.714
H -1.584 -1.847 -1.215
C 0.706 1.220 1.437
C 0.680 0.387 0.175
H -0.104 -2.037 1.463
H 1.501 -0.333 0.277
F -0.261 2.179 1.393

Structure: C=C[C@@H]1CSCC[C@H]1C(F)F